Computed vibrations of CN(C)CO[C@H]1CC[C@@H](CN)[C@]1(Cl)Br, C9H18BrClN2O (isolated molecules, harmonic):

Harmonic vibrations (cm^-1): 21, 36, 63, 86, 101, 110, 142, 151, 160, 208, 215, 229, 241, 246, 252, 278, 315, 378, 398, 432, 448, 460, 548, 597, 653, 672, 762, 826, 857, 866, 873, 907, 958, 978, 1017, 1044, 1052, 1076, 1078, 1099, 1107, 1120, 1123, 1142, 1165, 1185, 1200, 1230, 1243, 1265, 1302, 1308, 1317, 1338, 1348, 1364, 1367, 1380, 1397, 1405, 1436, 1443, 1471, 1488, 1490, 1501, 1501, 1512, 1513, 1514, 1529, 1664, 2984, 2992, 2996, 3016, 3020, 3057, 3057, 3078, 3080, 3083, 3090, 3106, 3109, 3120, 3125, 3132, 3501, 3589
Zero-point energy: 172.0 kcal/mol
Entropy at 298.15 K (vibrations below 60 cm^-1 counted as 60): 545.5 J/(mol K)
Rotational constants (GHz): 0.733, 0.295, 0.254